Computed reaction enthalpies from bond strengths (isolated molecules, 298.15 K, bond dissociation enthalpies in kJ/mol, machine-learned potential, ±3 kJ/mol)

CC(C)(C)N1CCC(C(F)(F)F)CC1=O + hydrogen sulfide, S -> O=C1CC(C(F)(F)F)CCN1S + isobutane, CC(C)C: ΔH 50.1 kJ/mol
  broken: N-C in CC(C)(C)N1CCC(C(F)(F)F)CC1=O 363.8, S-H in hydrogen sulfide, S 380.5
  formed: N-S in O=C1CC(C(F)(F)F)CCN1S 289.3, C-H in isobutane, CC(C)C 404.9